**Heats of reaction, computed (isolated molecules, 298.15 K, from a machine-learned potential, ±0.6 kcal/mol)**

reaction: heat of reaction (kcal/mol)
CSc1oc(OC(C)=O)cc1N(C)C + methane, C ⇌ ethane, CC + CSc1oc(OC=O)cc1N(C)C: 10.5
CSc1oc(OC(C)=O)cc1N(C)C + chlorine, ClCl ⇌ CC(=O)Oc1cc(N(C)C)c(SCCl)o1 + hydrogen chloride, Cl: -27.6
CSc1oc(OC(C)=O)cc1N(C)C + chlorine, ClCl ⇌ CSc1oc(OC(=O)CCl)cc1N(C)C + hydrogen chloride, Cl: -22.3
CSc1oc(OC(C)=O)cc1N(C)C + water, O ⇌ acetic acid, CC(=O)O + CSc1oc(O)cc1N(C)C: -3.0
COC(C)C#N + chlorine, ClCl ⇌ COC(C)(Cl)C#N + hydrogen chloride, Cl: -29.5
COC(C)C#N + chlorine, ClCl ⇌ COC(C#N)CCl + hydrogen chloride, Cl: -25.1
COC(C)C#N + methane, C ⇌ hydrogen cyanide, C#N + COC(C)C: 6.5
COC(C)C#N + water, O ⇌ COC(C)C(N)=O: -20.6
Fc1cc(S)n[nH]1 + chlorine, ClCl ⇌ Fc1[nH]nc(S)c1Cl + hydrogen chloride, Cl: -23.9
Fc1cc(S)n[nH]1 + nitric acid, O[N+](=O)[O-] ⇌ O=[N+]([O-])c1c(S)n[nH]c1F + water, O: -24.0